## Conformers, computed (isolated molecules, atoms numbered as in the SMILES, hydrogens last, ±0.1 kcal/mol)

### CS(=O)(=O)CS

conformer,shape,energy above the lowest (kcal/mol)
1,C1-S2-C5-S6 62°; S2-C5-S6-H12 57°,0.00
2,C1-S2-C5-S6 -175°; S2-C5-S6-H12 59°,2.06
3,C1-S2-C5-S6 59°; S2-C5-S6-H12 -90°,2.29
4,C1-S2-C5-S6 180°; S2-C5-S6-H12 179°,6.03

### Cc1oc(C=O)cc1N(C)C

conformer,shape,energy above the lowest (kcal/mol)
1,O3-C4-C5-O6 -179°; C7-C8-N9-C10 -17°,0.00
2,O3-C4-C5-O6 1°; C7-C8-N9-C10 107°,0.67

### CC(=O)c1nc(C)cs1

conformer,shape,energy above the lowest (kcal/mol)
1,C1-C2-C4-N5 0°,0.00
2,C1-C2-C4-N5 180°,5.05

### CCCO/C=C/C(F)F

conformer,shape,energy above the lowest (kcal/mol)
1,C1-C2-C3-O4 63°; C2-C3-O4-C5 -180°; C3-O4-C5-C6 0°; C5-C6-C7-F8 -121°,0.00
2,C1-C2-C3-O4 180°; C2-C3-O4-C5 -180°; C3-O4-C5-C6 0°; C5-C6-C7-F8 122°,0.10
3,C1-C2-C3-O4 63°; C2-C3-O4-C5 -179°; C3-O4-C5-C6 -2°; C5-C6-C7-F8 -6°,1.15
4,C1-C2-C3-O4 60°; C2-C3-O4-C5 81°; C3-O4-C5-C6 0°; C5-C6-C7-F8 -121°,1.22
5,C1-C2-C3-O4 179°; C2-C3-O4-C5 -180°; C3-O4-C5-C6 -1°; C5-C6-C7-F8 -5°,1.27

### CCCO/C=C\C(F)F

conformer,shape,energy above the lowest (kcal/mol)
1,C1-C2-C3-O4 -59°; C2-C3-O4-C5 -75°; C3-O4-C5-C6 160°; C5-C6-C7-F8 -122°,0.00
2,C1-C2-C3-O4 63°; C2-C3-O4-C5 -178°; C3-O4-C5-C6 -175°; C5-C6-C7-F8 120°,0.05
3,C1-C2-C3-O4 64°; C2-C3-O4-C5 175°; C3-O4-C5-C6 167°; C5-C6-C7-F8 121°,0.13
4,C1-C2-C3-O4 180°; C2-C3-O4-C5 180°; C3-O4-C5-C6 176°; C5-C6-C7-F8 123°,0.21
5,C1-C2-C3-O4 -177°; C2-C3-O4-C5 -77°; C3-O4-C5-C6 164°; C5-C6-C7-F8 -124°,0.27

### C#CCCC(=N)C(C)C

conformer,shape,energy above the lowest (kcal/mol)
1,C2-C3-C4-C5 -179°; C3-C4-C5-N6 9°; C4-C5-C7-C8 -47°,0.00
2,C2-C3-C4-C5 -180°; C3-C4-C5-N6 0°; C4-C5-C7-C8 118°,0.22
3,C2-C3-C4-C5 69°; C3-C4-C5-N6 38°; C4-C5-C7-C8 -54°,0.67
4,C2-C3-C4-C5 -63°; C3-C4-C5-N6 100°; C4-C5-C7-C8 152°,1.07
5,C2-C3-C4-C5 -179°; C3-C4-C5-N6 -67°; C4-C5-C7-C8 -57°,1.20